**Enthalpies of isomers (calculated, isolated molecules, 298.15 K)**

C6H6BrNS (±1.7 kJ/mol)

| isomer | ΔH relative to the lowest isomer listed (kJ/mol) |
| --- | --- |
| CSc1cccnc1Br | 41 |
| CSc1ccncc1Br | 47 |
| BrC/N=C/c1cccs1 | 78 |
| Br[C@@H]1N[C@H]1c1cccs1 | 140 |
| C=C[C@@H](C#N)S/C=C\Br | 178 |
| Nc1ccc(Br)c(S)c1 | 0 |
| CSc1cnccc1Br | 44 |
| CSc1cncc(Br)c1 | 42 |

C5H8ClF2NO (±1.9 kJ/mol)

| isomer | ΔH relative to the lowest isomer listed (kJ/mol) |
| --- | --- |
| CO/C(CCl)=N/CC(F)F | 115 |
| CN(CC(F)F)C(=O)CCl | 47 |
| CC(=O)NC[C@@H](Cl)C(F)F | 0 |

C19H26N2 (±1.3 kJ/mol)

| isomer | ΔH relative to the lowest isomer listed (kJ/mol) |
| --- | --- |
| C(=N/c1ccc2c(c1)CCCC2)/[C@@H]1CC[C@H]2CNCC[C@H]21 | 0 |
| C(=N/c1ccc2c(c1)CCCC2)/[C@@H]1CC[C@@H]2CNCC[C@@H]21 | 9 |
| C(=N/c1ccc2c(c1)CCCC2)/[C@@H]1CC[C@@H]2CNCC[C@H]21 | 4 |
| C(=N\c1ccc2c(c1)CCCC2)/[C@@H]1CC[C@@H]2CNCC[C@@H]21 | 1 |

C15H22OSi (±1.1 kJ/mol)

| isomer | ΔH relative to the lowest isomer listed (kJ/mol) |
| --- | --- |
| COc1ccc(/C(=C/[Si](C)(C)C)C2CC2)cc1 | 5 |
| COc1ccc(/C(=C\[Si](C)(C)C)C2CC2)cc1 | 0 |

C15H24NO3PS3 (±1.4 kJ/mol)

| isomer | ΔH relative to the lowest isomer listed (kJ/mol) |
| --- | --- |
| CS[C@@H]1C[C@H]([C@@H](N)c2cc(S)c(P(C)C)c(S(C)(=O)=O)c2)CO1 | 12 |
| CS[C@@H]1C[C@@H]([C@@H](N)c2cc(S)c(P(C)C)c(S(C)(=O)=O)c2)CO1 | 2 |
| CS[C@@H]1C[C@H]([C@H](N)c2cc(S)c(P(C)C)c(S(C)(=O)=O)c2)CO1 | 0 |
| CS[C@@H]1C[C@@H]([C@H](N)c2cc(S)c(P(C)C)c(S(C)(=O)=O)c2)CO1 | 2 |

C7H10N2O (±1.9 kJ/mol)

| isomer | ΔH relative to the lowest isomer listed (kJ/mol) |
| --- | --- |
| C#CC[C@@H]1NC(=O)[C@H]1CN | 7 |
| CC#C[C@@H]1NC(=O)[C@H]1CN | 0 |
| C#CC[C@@H]1C(=O)N[C@H]1CN | 10 |
| C#C[C@@H]1C(=O)N[C@H]1N(C)C | 54 |

C12H10N2O (±1 kJ/mol)

| isomer | ΔH relative to the lowest isomer listed (kJ/mol) |
| --- | --- |
| C=C/C=C(/C(=O)CC#N)c1ccncc1 | 0 |
| C=C/C=C(\C(=O)CC#N)c1ccncc1 | 5 |

C9H14O2 (±0.9 kJ/mol)

| isomer | ΔH relative to the lowest isomer listed (kJ/mol) |
| --- | --- |
| C=C[C@@H](O)C[C@H](C=C)[C@H]1CO1 | 2 |
| C=C[C@@H](O)C[C@H](C=C)[C@@H]1CO1 | 3 |
| C=C[C@@H](O)C[C@@H](C=C)[C@H]1CO1 | 6 |
| C=C[C@@H](O)C[C@@H](C=C)[C@@H]1CO1 | 0 |